# Geometry and vibrations of C=C(C)/C(=C\C(C)C)C1CC1, C11H18, computed (isolated molecules, Å, at the energy minimum)

29
C11H18
C -0.5708 -1.8399 -1.6628
C -1.0572 -1.1603 -0.6194
C -2.1394 -1.7279 0.2554
C -0.5823 0.2117 -0.2997
C 0.7032 0.5093 -0.0590
C 1.8684 -0.4314 0.0180
C 2.5697 -0.2781 1.3669
C 2.8520 -0.1568 -1.1187
C -1.6622 1.2395 -0.2481
C -1.4789 2.5789 0.3994
C -2.3490 1.5489 1.0615
H 0.1874 -1.4130 -2.3041
H -0.9319 -2.8320 -1.8998
H -1.8076 -1.7734 1.2940
H -3.0285 -1.0978 0.2342
H -2.4141 -2.7297 -0.0685
H 0.9529 1.5506 0.1270
H 1.5055 -1.4551 -0.0745
H 3.4257 -0.9499 1.4359
H 2.9342 0.7431 1.4950
H 1.8919 -0.4993 2.1907
H 2.3805 -0.2884 -2.0919
H 3.7103 -0.8268 -1.0577
H 3.2221 0.8687 -1.0623
H -2.3209 1.2264 -1.1082
H -1.9604 3.4239 -0.0679
H -0.5317 2.7995 0.8655
H -3.4187 1.6948 1.0584
H -1.9501 1.0645 1.9405

Frequencies (harmonic, cm-1): 45, 57, 71, 95, 141, 170, 192, 206, 227, 254, 301, 316, 359, 362, 461, 467, 508, 559, 654, 706, 763, 793, 835, 857, 887, 904, 918, 933, 935, 958, 974, 984, 1030, 1049, 1057, 1071, 1082, 1134, 1139, 1152, 1191, 1204, 1211, 1231, 1280, 1331, 1355, 1387, 1398, 1406, 1415, 1423, 1448, 1470, 1484, 1492, 1496, 1500, 1508, 1514, 1515, 1685, 1699, 3024, 3026, 3033, 3069, 3096, 3098, 3104, 3111, 3113, 3127, 3128, 3140, 3141, 3143, 3157, 3230, 3233, 3246
Zero-point energy: 7.096 eV
Entropy at 298.15 K (vibrations below 60 cm^-1 counted as 60): 470.2 J/(mol K)
Rotational constants (GHz): 1.311, 0.786, 0.603